Computed enthalpies of homolysis of COc1ccc(COP(OC)OC)cc1 (isolated molecules, 298.15 K, machine-learned potential, ±3 kJ/mol):

{"bond": "C-H", "radicals_formed": "COc1c[c]c(COP(OC)OC)cc1 + [H]", "enthalpy_of_homolysis_kj_per_mol": 472}
{"bond": "C-H", "radicals_formed": "COc1[c]cc(COP(OC)OC)cc1 + [H]", "enthalpy_of_homolysis_kj_per_mol": 471}
{"bond": "C-C", "radicals_formed": "COc1cc[c]cc1 + [CH2]OP(OC)OC", "enthalpy_of_homolysis_kj_per_mol": 428}
{"bond": "C-O", "radicals_formed": "C[O] + COP(OC)OCc1cc[c]cc1", "enthalpy_of_homolysis_kj_per_mol": 426}
{"bond": "C-H", "radicals_formed": "[CH2]Oc1ccc(COP(OC)OC)cc1 + [H]", "enthalpy_of_homolysis_kj_per_mol": 412}
{"bond": "C-H", "radicals_formed": "[CH2]OP(OC)OCc1ccc(OC)cc1 + [H]", "enthalpy_of_homolysis_kj_per_mol": 411}
{"bond": "O-P", "radicals_formed": "COc1ccc(C[O])cc1 + CO[P]OC", "enthalpy_of_homolysis_kj_per_mol": 403}
{"bond": "O-P", "radicals_formed": "CO[P]OCc1ccc(OC)cc1 + C[O]", "enthalpy_of_homolysis_kj_per_mol": 396}
{"bond": "C-H", "radicals_formed": "COc1ccc([CH]OP(OC)OC)cc1 + [H]", "enthalpy_of_homolysis_kj_per_mol": 360}
{"bond": "C-O", "radicals_formed": "[CH3] + COP(OC)OCc1ccc([O])cc1", "enthalpy_of_homolysis_kj_per_mol": 270}
{"bond": "C-O", "radicals_formed": "COc1ccc(COP([O])OC)cc1 + [CH3]", "enthalpy_of_homolysis_kj_per_mol": 240}
{"bond": "C-O", "radicals_formed": "[CH2]c1ccc(OC)cc1 + COP([O])OC", "enthalpy_of_homolysis_kj_per_mol": 194}